Bonds broken and formed (calculated, gas phase, 298.15 K, bond dissociation enthalpies in kJ/mol, machine-learned potential, ±2 kJ/mol)

CC(C#N)B(O)O + OO -> CC(O)B(O)O + N#CO: ΔH -169.8 kJ/mol
  broken: C-C in CC(C#N)B(O)O 484.9, O-O in OO 209.5
  formed: C-O in CC(O)B(O)O 372.3, C-O in N#CO 491.9

CC(C#N)C#N + CCl -> C + CC(Cl)(C#N)C#N: ΔH 15.1 kJ/mol
  broken: H-C in CC(C#N)C#N 356.2, C-Cl in CCl 349.7
  formed: H-C in C 438.0, C-Cl in CC(Cl)(C#N)C#N 252.8